## Electron affinities of radicals (calculated, isolated molecules, 298.15 K, ±0.02 eV)

radical	anion	electron affinity (eV)
CC(CC[NH])CN(C)C	CC(CC[NH-])CN(C)C	0.867
CC(CC[NH])CC(=O)O	CC(CC[NH-])CC(=O)O	1.119
CC(CC[NH])C[N+](=O)[O-]	CC(CC[NH-])C[N+](=O)[O-]	1.312
CC([CH]C(N)=O)CCN	CC([CH-]C(N)=O)CCN	1.602
CC([CH]C(N)=O)CCO	CC([CH-]C(N)=O)CCO	1.942
CC([CH]C(=O)O)CCN	CC([CH-]C(=O)O)CCN	1.945
CC([CH]C(=O)O)CCO	CC([CH-]C(=O)O)CCO	2.122
CC(CC[O])CC(=O)O	CC(CC[O-])CC(=O)O	2.198
CC(CCN)CC[O]	CC(CCN)CC[O-]	2.217
CC(CC[O])CCO	CC(CC[O-])CCO	2.699
CC(CCN)CC([NH])=O	CC(CCN)CC([NH-])=O	3.099
CC(CCO)CC([NH])=O	CC(CCO)CC([NH-])=O	3.334
CC(CCN)CC([O])=O	CC(CCN)CC(=O)[O-]	3.623
CC(CCO)CC([O])=O	CC(CCO)CC(=O)[O-]	3.800